**Geometry and vibrations, calculated (isolated molecules, Å, at the energy minimum)**

C#CCOC(=O)c1cccc(N(C)C)c1, C12H13NO2

28
C#CCOC(=O)c1cccc(N(C)C)c1
C -5.3138 3.4287 0.5946
C -4.6892 2.5359 0.0833
C -3.9652 1.4479 -0.5594
O -2.6380 1.4164 -0.0178
C -1.8626 0.4505 -0.5484
O -2.2575 -0.3079 -1.4005
C -0.4967 0.4378 0.0349
C -0.1137 1.3306 1.0323
C 1.1771 1.2352 1.5345
C 2.0679 0.2845 1.0552
C 1.6948 -0.6082 0.0338
N 2.5946 -1.5289 -0.4823
C 2.0588 -2.6190 -1.2716
C 3.7678 -1.8365 0.3088
C 0.3842 -0.5208 -0.4555
H -5.8602 4.2187 1.0464
H -3.9143 1.5965 -1.6368
H -4.4538 0.4923 -0.3770
H -0.8091 2.0654 1.4053
H 1.5008 1.9074 2.3168
H 3.0587 0.2433 1.4794
H 2.8820 -3.2455 -1.6029
H 1.5562 -2.2383 -2.1583
H 1.3480 -3.2379 -0.7112
H 4.4034 -0.9592 0.4149
H 4.3446 -2.5985 -0.2074
H 3.5170 -2.2055 1.3104
H 0.0182 -1.1851 -1.2215

Vibrational wavenumbers, cm⁻¹: 23, 56, 68, 70, 108, 130, 143, 174, 196, 209, 260, 287, 298, 315, 326, 414, 438, 452, 492, 544, 569, 577, 645, 675, 685, 694, 766, 775, 814, 889, 894, 913, 982, 990, 995, 1013, 1020, 1047, 1086, 1118, 1135, 1144, 1160, 1194, 1205, 1267, 1268, 1302, 1340, 1355, 1384, 1407, 1450, 1478, 1492, 1498, 1501, 1504, 1520, 1533, 1541, 1627, 1657, 1772, 2190, 2985, 2991, 3071, 3086, 3092, 3115, 3136, 3145, 3189, 3222, 3230, 3234, 3464
Zero-point energy: 141.6 kcal/mol
Entropy at 298.15 K (vibrations below 60 cm^-1 counted as 60): 513.9 J/(mol K)
Rotational constants (GHz): 1.671, 0.261, 0.227

C#CCOC(=O)c1cccc(N)c1, C10H9NO2

22
C#CCOC(=O)c1cccc(N)c1
C 3.7381 0.7716 3.6391
C 2.6490 0.3532 3.3431
C 1.3262 -0.1636 3.0211
O 1.0822 0.0795 1.6291
C -0.1221 -0.3516 1.2089
O -0.9136 -0.8963 1.9391
C -0.3486 -0.0774 -0.2330
C 0.6169 0.5371 -1.0277
C 0.3324 0.7576 -2.3696
C -0.8880 0.3760 -2.9095
C -1.8559 -0.2418 -2.1125
N -3.1037 -0.5717 -2.6407
C -1.5746 -0.4630 -0.7665
H 4.6985 1.1445 3.8951
H 0.5593 0.3303 3.6151
H 1.2656 -1.2323 3.2196
H 1.5630 0.8320 -0.6025
H 1.0671 1.2325 -3.0042
H -1.0986 0.5590 -3.9553
H -3.1044 -0.7444 -3.6316
H -3.5882 -1.2972 -2.1394
H -2.3006 -0.9337 -0.1175

Vibrational wavenumbers, cm⁻¹: 27, 68, 77, 104, 174, 198, 225, 285, 288, 301, 315, 394, 436, 458, 531, 538, 572, 623, 646, 680, 687, 694, 767, 816, 819, 904, 920, 936, 992, 995, 1014, 1020, 1040, 1090, 1131, 1143, 1186, 1267, 1271, 1322, 1346, 1354, 1408, 1500, 1502, 1530, 1640, 1655, 1673, 1775, 2190, 3072, 3116, 3175, 3193, 3199, 3230, 3463, 3570, 3674
Zero-point energy: 106.1 kcal/mol
Entropy at 298.15 K (vibrations below 60 cm^-1 counted as 60): 456.0 J/(mol K)
Rotational constants (GHz): 2.184, 0.376, 0.322

C#CCOC(=O)c1cccc(NC(C)=O)c1, C12H11NO3

27
C#CCOC(=O)c1cccc(NC(C)=O)c1
C 3.4569 3.7120 -4.0392
C 2.3995 3.2758 -3.6649
C 1.1009 2.7704 -3.2434
O 1.3064 1.8900 -2.1289
C 0.1701 1.3573 -1.6447
O -0.9185 1.5981 -2.1070
C 0.4176 0.4545 -0.4924
C 1.6984 0.2034 -0.0033
C 1.8439 -0.6540 1.0781
C 0.7450 -1.2611 1.6779
C -0.5350 -1.0031 1.1807
N -1.7036 -1.5654 1.7193
C -1.8286 -2.4483 2.7617
C -3.2518 -2.8811 3.0229
O -0.8905 -2.8700 3.4073
C -0.6900 -0.1438 0.0951
H 4.3909 4.0960 -4.3665
H 0.6132 2.2253 -4.0498
H 0.4433 3.5845 -2.9440
H 2.5544 0.6715 -0.4635
H 2.8298 -0.8593 1.4695
H 0.8661 -1.9242 2.5169
H -2.5577 -1.2897 1.2673
H -3.5077 -3.6956 2.3458
H -3.9641 -2.0717 2.8728
H -3.3185 -3.2442 4.0426
H -1.6702 0.0727 -0.3101

Vibrational wavenumbers, cm⁻¹: 20, 24, 36, 64, 66, 85, 107, 130, 201, 202, 250, 254, 298, 314, 348, 395, 436, 452, 525, 539, 552, 571, 617, 646, 661, 687, 696, 713, 769, 828, 829, 904, 912, 948, 986, 995, 1010, 1012, 1020, 1021, 1048, 1058, 1113, 1143, 1189, 1244, 1265, 1268, 1316, 1335, 1352, 1403, 1408, 1450, 1480, 1497, 1501, 1526, 1576, 1639, 1661, 1766, 1774, 2191, 3053, 3073, 3118, 3127, 3172, 3182, 3196, 3227, 3256, 3464, 3634
Zero-point energy: 129.8 kcal/mol
Entropy at 298.15 K (vibrations below 60 cm^-1 counted as 60): 534.1 J/(mol K)
Rotational constants (GHz): 1.784, 0.197, 0.178

C#CCOC(=O)c1cccc([N+](=O)[O-])c1, C10H7NO4

22
C#CCOC(=O)c1cccc([N+](=O)[O-])c1
C -0.0591 1.2823 -4.7523
C -0.1189 0.3397 -4.0068
C -0.1954 -0.8125 -3.1216
O -0.1010 -0.3332 -1.7692
C -0.1672 -1.2999 -0.8416
O -0.2969 -2.4693 -1.1022
C -0.0595 -0.7548 0.5391
C -0.1064 -1.6527 1.6042
C -0.0060 -1.1920 2.9105
C 0.1410 0.1668 3.1625
C 0.1838 1.0377 2.0848
N 0.3394 2.4767 2.3447
O 0.3783 3.2237 1.3797
O 0.4200 2.8333 3.5106
C 0.0871 0.6095 0.7722
H -0.0043 2.1178 -5.4050
H 0.6175 -1.5111 -3.3119
H -1.1355 -1.3461 -3.2488
H -0.2215 -2.7050 1.3885
H -0.0434 -1.8879 3.7351
H 0.2224 0.5570 4.1646
H 0.1259 1.3200 -0.0372

Vibrational wavenumbers, cm⁻¹: 26, 45, 61, 65, 103, 149, 171, 211, 248, 297, 312, 336, 374, 430, 445, 474, 533, 572, 651, 662, 676, 691, 732, 735, 789, 838, 846, 921, 955, 972, 994, 1017, 1018, 1020, 1026, 1101, 1112, 1167, 1181, 1267, 1290, 1328, 1348, 1386, 1410, 1467, 1501, 1519, 1595, 1633, 1668, 1784, 2193, 3074, 3120, 3204, 3218, 3236, 3247, 3463
Zero-point energy: 97.1 kcal/mol
Entropy at 298.15 K (vibrations below 60 cm^-1 counted as 60): 488.0 J/(mol K)
Rotational constants (GHz): 0.943, 0.351, 0.256

C#Cc1cccc(C(=O)OCBr)c1, C10H7BrO2

20
C#Cc1cccc(C(=O)OCBr)c1
C -0.5429 -3.9796 -1.4295
C -0.7276 -2.9318 -0.8599
C -0.9474 -1.6882 -0.1875
C -2.1276 -1.4710 0.5309
C -2.3404 -0.2620 1.1814
C -1.3827 0.7403 1.1212
C -0.2036 0.5278 0.4075
C 0.7832 1.6333 0.3697
O 0.6307 2.7108 0.8779
O 1.9116 1.2871 -0.3106
C 2.8635 2.3041 -0.4438
Br 2.4772 3.4328 -1.9768
C 0.0181 -0.6804 -0.2461
H -0.3767 -4.8997 -1.9325
H -2.8700 -2.2547 0.5727
H -3.2555 -0.1023 1.7327
H -1.5288 1.6897 1.6149
H 2.8758 2.9567 0.4201
H 3.8141 1.8295 -0.6410
H 0.9290 -0.8422 -0.8014

Vibrational wavenumbers, cm⁻¹: 26, 41, 73, 102, 128, 169, 191, 284, 350, 359, 385, 434, 448, 494, 548, 557, 633, 652, 666, 679, 696, 762, 767, 833, 883, 937, 957, 975, 1010, 1015, 1036, 1105, 1122, 1185, 1203, 1288, 1293, 1312, 1340, 1347, 1454, 1477, 1518, 1629, 1648, 1799, 2168, 3132, 3196, 3209, 3218, 3221, 3225, 3460
Zero-point energy: 89.6 kcal/mol
Entropy at 298.15 K (vibrations below 60 cm^-1 counted as 60): 464.4 J/(mol K)
Rotational constants (GHz): 1.174, 0.255, 0.222

C#Cc1cccc(C(=O)OCC#N)c1, C11H7NO2

21
C#Cc1cccc(C(=O)OCC#N)c1
C -4.2705 0.0483 -0.7391
C -3.0972 0.2576 -0.9272
C -1.7059 0.5069 -1.1475
C -1.2827 1.2032 -2.2844
C 0.0683 1.4468 -2.4967
C 1.0101 0.9996 -1.5809
C 0.5928 0.3041 -0.4469
C 1.6350 -0.1515 0.5035
O 2.8182 0.0351 0.3792
O 1.1124 -0.8169 1.5594
C 2.0998 -1.2494 2.4921
C 1.3990 -1.9328 3.5787
N 0.8726 -2.4770 4.4505
C -0.7586 0.0562 -0.2255
H -5.3020 -0.1372 -0.5693
H -2.0205 1.5490 -2.9937
H 0.3844 1.9862 -3.3774
H 2.0653 1.1788 -1.7258
H 2.6541 -0.3978 2.8814
H 2.8045 -1.9281 2.0157
H -1.0792 -0.4810 0.6539

Vibrational wavenumbers, cm⁻¹: 28, 64, 65, 99, 128, 142, 203, 209, 295, 341, 347, 358, 416, 435, 478, 529, 559, 578, 635, 667, 679, 696, 766, 794, 833, 911, 938, 957, 988, 1009, 1015, 1023, 1040, 1108, 1136, 1185, 1216, 1267, 1299, 1322, 1342, 1406, 1454, 1498, 1519, 1629, 1648, 1786, 2169, 2312, 3082, 3130, 3196, 3209, 3218, 3224, 3461
Zero-point energy: 94.4 kcal/mol
Entropy at 298.15 K (vibrations below 60 cm^-1 counted as 60): 470.6 J/(mol K)
Rotational constants (GHz): 1.076, 0.400, 0.292